# Conformers (computed, gas phase, atoms numbered as in the SMILES, hydrogens last, ±0.4 kJ/mol)

## F[C@H](Br)C[C@H]1CO1

| conformer | shape | relative energy (kJ/mol) |
| --- | --- | --- |
| 1 | F1-C2-C4-C5 -62°; C2-C4-C5-C6 -141° | 0.0 |
| 2 | F1-C2-C4-C5 59°; C2-C4-C5-C6 100° | 4.0 |
| 3 | F1-C2-C4-C5 -63°; C2-C4-C5-C6 92° | 4.9 |
| 4 | F1-C2-C4-C5 55°; C2-C4-C5-C6 -156° | 8.1 |
| 5 | F1-C2-C4-C5 58°; C2-C4-C5-C6 -3° | 17.3 |

13
F[C@H](Br)C[C@H]1CO1 conformer 1, 0.0 kJ/mol
F 1.7976 -0.8206 -1.3993
C 1.5795 -0.6513 -0.0612
Br 2.5104 -2.0611 0.8931
C 0.1005 -0.6971 0.2257
C -0.6000 0.4286 -0.4803
C -1.6973 1.1507 0.1564
O -0.3876 1.7227 0.0929
H 2.0454 0.2796 0.2466
H -0.0499 -0.6059 1.3004
H -0.2902 -1.6613 -0.1016
H -0.5531 0.4177 -1.5627
H -2.4386 1.6441 -0.4576
H -2.0168 0.8541 1.1475

13
F[C@H](Br)C[C@H]1CO1 conformer 2, 4.0 kJ/mol
F -1.1787 1.2489 1.6837
C 0.1219 0.9232 1.4232
Br 0.8851 2.3215 0.3055
C 0.1945 -0.4315 0.7662
C -0.5755 -0.5218 -0.5199
C 0.0912 -0.4120 -1.8125
O -0.3068 -1.6878 -1.2986
H 0.6779 0.9724 2.3536
H 1.2382 -0.6891 0.5904
H -0.2133 -1.1501 1.4815
H -1.6254 -0.2606 -0.4624
H -0.4689 -0.0708 -2.6728
H 1.1599 -0.2422 -1.8380

13
F[C@H](Br)C[C@H]1CO1 conformer 3, 4.9 kJ/mol
F 1.6025 0.6553 -1.0256
C 1.6011 -0.1040 0.1092
Br 3.0054 -1.4339 -0.0458
C 0.2576 -0.7606 0.2927
C -0.8261 0.2663 0.4761
C -1.5896 0.7721 -0.6597
O -2.1523 -0.1953 0.2345
H 1.8941 0.5324 0.9400
H 0.0373 -1.3750 -0.5797
H 0.3046 -1.4141 1.1637
H -0.7361 0.9020 1.3516
H -2.0385 1.7549 -0.6075
H -1.3598 0.3999 -1.6496

13
F[C@H](Br)C[C@H]1CO1 conformer 4, 8.1 kJ/mol
F -0.7653 0.8275 2.0247
C 0.1404 1.3645 1.1662
Br -0.7096 2.8489 0.2287
C 0.6469 0.3215 0.2002
C -0.4362 -0.3762 -0.5715
C -0.2017 -1.7086 -1.1215
O -1.0015 -1.5306 0.0487
H 0.9362 1.8236 1.7446
H 1.1937 -0.4256 0.7794
H 1.3452 0.8068 -0.4824
H -1.1618 0.2611 -1.0629
H -0.7420 -2.0267 -2.0031
H 0.7556 -2.1863 -0.9510

## F[C@H](Br)C[C@@H]1CO1

| conformer | shape | relative energy (kJ/mol) |
| --- | --- | --- |
| 1 | F1-C2-C4-C5 -174°; C2-C4-C5-C6 138° | 0.0 |
| 2 | F1-C2-C4-C5 -73°; C2-C4-C5-C6 22° | 4.3 |
| 3 | F1-C2-C4-C5 60°; C2-C4-C5-C6 -88° | 4.5 |
| 4 | F1-C2-C4-C5 -174°; C2-C4-C5-C6 -100° | 4.7 |
| 5 | F1-C2-C4-C5 -64°; C2-C4-C5-C6 152° | 8.3 |

13
F[C@H](Br)C[C@@H]1CO1 conformer 1, 0.0 kJ/mol
F 1.2141 -1.4503 -2.1372
C 1.0366 -0.3556 -1.3445
Br 2.7919 0.3018 -0.8250
C 0.2090 -0.7298 -0.1415
C -0.1452 0.4643 0.6933
C -1.4834 0.6147 1.2568
O -1.0934 1.3550 0.0965
H 0.5913 0.4376 -1.9371
H 0.7503 -1.4700 0.4482
H -0.7069 -1.1874 -0.5203
H 0.6784 0.9681 1.1851
H -1.6225 1.2097 2.1493
H -2.2201 -0.1579 1.0765

13
F[C@H](Br)C[C@@H]1CO1 conformer 2, 4.3 kJ/mol
F 0.7023 1.5793 -1.0494
C 0.4867 0.2565 -1.3249
Br 0.2784 0.0749 -3.2461
C -0.7460 -0.2351 -0.6124
C -0.5608 -0.4127 0.8731
C 0.4601 0.2606 1.6721
O 0.6140 -1.1127 1.2830
H 1.3821 -0.2996 -1.0660
H -1.0256 -1.1986 -1.0384
H -1.5618 0.4615 -0.8091
H -1.4586 -0.7355 1.3890
H 0.2832 0.4118 2.7286
H 1.1460 0.9497 1.2004

13
F[C@H](Br)C[C@@H]1CO1 conformer 3, 4.5 kJ/mol
F -1.2403 -0.8349 -1.3906
C -1.3913 0.3880 -0.8047
Br -0.8059 1.7448 -2.0735
C -0.6166 0.4514 0.4866
C 0.8605 0.2285 0.3252
C 1.4227 -1.1170 0.3720
O 1.5280 -0.2383 1.4977
H -2.4522 0.5714 -0.6690
H -0.8039 1.4186 0.9534
H -1.0158 -0.3230 1.1451
H 1.4035 0.9920 -0.2178
H 2.3560 -1.3233 -0.1341
H 0.7555 -1.9581 0.5098

13
F[C@H](Br)C[C@@H]1CO1 conformer 4, 4.7 kJ/mol
F -0.6542 -1.6788 2.2129
C -0.8672 -0.9600 1.0752
Br -1.1117 -2.2107 -0.3937
C 0.2981 -0.0369 0.8310
C 0.0716 0.8942 -0.3245
C 0.6451 0.6320 -1.6400
O 1.2247 1.6069 -0.7651
H -1.8189 -0.4441 1.1702
H 0.4354 0.5455 1.7451
H 1.2004 -0.6243 0.6664
H -0.8259 1.5034 -0.2746
H 0.1671 1.0368 -2.5219
H 1.2355 -0.2639 -1.7811

## NC[C@H]1CCCSC1

| conformer | shape | relative energy (kJ/mol) |
| --- | --- | --- |
| 1 | H9-N1-C2-C3 174°; N1-C2-C3-C4 175°; C2 on C3 equatorial | 0.0 |
| 2 | H9-N1-C2-C3 -54°; N1-C2-C3-C4 173°; C2 on C3 equatorial | 2.0 |
| 3 | H9-N1-C2-C3 -63°; N1-C2-C3-C4 63°; C2 on C3 equatorial | 2.7 |
| 4 | H9-N1-C2-C3 167°; N1-C2-C3-C4 63°; C2 on C3 equatorial | 3.2 |
| 5 | H9-N1-C2-C3 59°; N1-C2-C3-C4 -61°; C2 on C3 equatorial | 5.2 |